Computed electron affinities of radicals (gas phase, 298.15 K, ±0.5 kcal/mol):

radical: anion, electron affinity (kcal/mol)
C=C[C](O)C(=O)OCCc1ccccc1: C=C[C-](O)C(=O)OCCc1ccccc1, 33.7
N#C[C](O)CC(=O)CBr: N#C[C-](O)CC(=O)CBr, 37.6
C=CC([O])C(=O)OCCc1ccccc1: C=CC([O-])C(=O)OCCc1ccccc1, 65.7
N#CC(O)CC(=O)[CH]Br: N#CC(O)CC(=O)[CH-]Br, 68.8
N#CC(O)[CH]C(=O)CBr: N#CC(O)[CH-]C(=O)CBr, 74.1
N#CC([O])CC(=O)CBr: N#CC([O-])CC(=O)CBr, 81.8